Bond dissociation enthalpies, calculated (isolated molecules, 298.15 K, some bonds left out, ±0.6 kcal/mol)

CC(C)(C)N1CCC(C(=O)OCCN)N1:

bond,radicals formed,bond dissociation enthalpy (kcal/mol)
C-C,methyl radical ([CH3]) + C[C](C)N1CCC(C(=O)OCCN)N1,83.2
C-N,tert-butyl radical (C[C](C)C) + NCCOC(=O)C1CC[N]N1,61.8
C-C,CC(C)(C)N1CC[CH]N1 + NCCO[C]=O,87.9
C-O,CC(C)(C)N1CCC([C]=O)N1 + NCC[O],101.2
C-N,[CH2]COC(=O)C1CCN(C(C)(C)C)N1 + amino radical ([NH2]),87.2
C-H,[CH2]C(C)(C)N1CCC(C(=O)OCCN)N1 + hydrogen atom ([H]),101.7
C-H,CC(C)(C)N1[CH]CC(C(=O)OCCN)N1 + hydrogen atom ([H]),90.4
C-H,CC(C)(C)N1C[CH]C(C(=O)OCCN)N1 + hydrogen atom ([H]),100.4
C-H,CC(C)(C)N1CC[C](C(=O)OCCN)N1 + hydrogen atom ([H]),82.4
C-H,CC(C)(C)N1CCC(C(=O)O[CH]CN)N1 + hydrogen atom ([H]),99.6
C-H,CC(C)(C)N1CCC(C(=O)OC[CH]N)N1 + hydrogen atom ([H]),91.5
N-H,CC(C)(C)N1CCC(C(=O)OCC[NH])N1 + hydrogen atom ([H]),100.9
N-H,CC(C)(C)N1CCC(C(=O)OCCN)[N]1 + hydrogen atom ([H]),73.9

CS(=O)(=O)OCc1ccco1:

bond,radicals formed,bond dissociation enthalpy (kcal/mol)
C-S,methyl radical ([CH3]) + O=[S](=O)OCc1ccco1,78.6
O-S,C[S](=O)=O + [O]Cc1ccco1,81.7
C-O,CS([O])(=O)=O + [CH2]c1ccco1,71.0
C-C,[CH2]OS(C)(=O)=O + [c]1ccco1,111.1
C-H,[CH2]S(=O)(=O)OCc1ccco1 + hydrogen atom ([H]),104.7
C-H,CS(=O)(=O)O[CH]c1ccco1 + hydrogen atom ([H]),87.8
C-H,CS(=O)(=O)OCc1[c]cco1 + hydrogen atom ([H]),120.4
C-H,CS(=O)(=O)OCc1c[c]co1 + hydrogen atom ([H]),120.4
C-H,CS(=O)(=O)OCc1cc[c]o1 + hydrogen atom ([H]),120.1

CC(C)(C)c1ccnc(S(C)(=O)=O)n1:

bond,radicals formed,bond dissociation enthalpy (kcal/mol)
C-C,tert-butyl radical (C[C](C)C) + CS(=O)(=O)c1n[c]ccn1,99.2
C-S,CC(C)(C)c1ccn[c]n1 + C[S](=O)=O,74.4
C-S,CC(C)(C)c1ccnc([S](=O)=O)n1 + methyl radical ([CH3]),74.0
C-H,[CH2]C(C)(C)c1ccnc(S(C)(=O)=O)n1 + hydrogen atom ([H]),102.6
C-H,CC(C)(C)c1[c]cnc(S(C)(=O)=O)n1 + hydrogen atom ([H]),113.8
C-H,CC(C)(C)c1c[c]nc(S(C)(=O)=O)n1 + hydrogen atom ([H]),108.0
C-H,[CH2]S(=O)(=O)c1nccc(C(C)(C)C)n1 + hydrogen atom ([H]),105.0